Bond dissociation enthalpy by substituent, calculated (isolated molecules, 298.15 K, machine-learned potential, ±2 kJ/mol)

substituent: molecule, product, bond dissociation enthalpy (kJ/mol)
mercapto: CC(C)(C)CSSCS, CC(C)(C)CSS[CH]S + [H], 370
methoxycarbonyl: COC(=O)CSSCC(C)(C)C, COC(=O)[CH]SSCC(C)(C)C + [H], 371
fluoromethyl: CC(C)(C)CSSCCF, CC(C)(C)CSS[CH]CF + [H], 392
methylsulfonyl: CC(C)(C)CSSCS(C)(=O)=O, CC(C)(C)CSS[CH]S(C)(=O)=O + [H], 392
H: CSSCC(C)(C)C, [CH2]SSCC(C)(C)C + [H], 398

tert-butyl: CC(C)(C)CNC(=O)C(N)Br, CC(C)(C)CNC(=O)[CH]Br + [NH2], 356
acetyl: CC(=O)CNC(=O)C(N)Br, CC(=O)CNC(=O)[CH]Br + [NH2], 357
4-(trifluoromethyl)phenyl: NC(Br)C(=O)NCc1ccc(C(F)(F)F)cc1, [NH2] + O=C([CH]Br)NCc1ccc(C(F)(F)F)cc1, 358
methoxy: COCNC(=O)C(N)Br, COCNC(=O)[CH]Br + [NH2], 359
benzyl: NC(Br)C(=O)NCCc1ccccc1, [NH2] + O=C([CH]Br)NCCc1ccccc1, 359

benzyl: CC(C)C1CCN(Cc2ccccc2)C1, CC(C)C1[CH]N(Cc2ccccc2)CC1 + [H], 382
amino: CC(C)C1CCN(N)C1, CC(C)C1[CH]N(N)CC1 + [H], 385
acetamido: CC(=O)NN1CCC(C(C)C)C1, CC(=O)NN1[CH]C(C(C)C)CC1 + [H], 385
methylsulfonyl: CC(C)C1CCN(S(C)(=O)=O)C1, CC(C)C1[CH]N(S(C)(=O)=O)CC1 + [H], 388
cyano: CC(C)C1CCN(C#N)C1, CC(C)C1[CH]N(C#N)CC1 + [H], 389